**Enthalpies of homolysis (calculated, isolated molecules, 298.15 K, from a machine-learned potential, ±2 kJ/mol)**

**COC(C)=NCC(N)=O**

| bond | radicals formed | enthalpy of homolysis (kJ/mol) |
| --- | --- | --- |
| C-O | [CH3] + CC([O])=NCC(N)=O | 308.6 |
| C-O | C[O] + C[C]=NCC(N)=O | 410.1 |
| C-C | CO[C]=NCC(N)=O + [CH3] | 406.8 |
| C-N | COC(C)=[N] + [CH2]C(N)=O | 332.0 |
| C-C | [CH2]N=C(C)OC + N[C]=O | 330.3 |
| C-N | COC(C)=NC[C]=O + [NH2] | 424.1 |
| C-H | [CH2]OC(C)=NCC(N)=O + [H] | 416.7 |
| C-H | [CH2]C(=NCC(N)=O)OC + [H] | 401.1 |
| C-H | COC(C)=N[CH]C(N)=O + [H] | 352.0 |
| N-H | COC(C)=NCC([NH])=O + [H] | 485.2 |

**COC(C)=NCC1CCC1**

| bond | radicals formed | enthalpy of homolysis (kJ/mol) |
| --- | --- | --- |
| C-O | [CH3] + CC([O])=NCC1CCC1 | 299.1 |
| C-O | C[O] + C[C]=NCC1CCC1 | 401.0 |
| C-C | CO[C]=NCC1CCC1 + [CH3] | 396.5 |
| C-N | COC(C)=[N] + [CH2]C1CCC1 | 332.6 |
| C-C | [CH2]N=C(C)OC + [CH]1CCC1 | 334.3 |
| C-H | [CH2]OC(C)=NCC1CCC1 + [H] | 415.1 |
| C-H | [CH2]C(=NCC1CCC1)OC + [H] | 399.4 |
| C-H | COC(C)=N[CH]C1CCC1 + [H] | 362.8 |
| C-H | COC(C)=NC[C]1CCC1 + [H] | 416.2 |
| C-H | COC(C)=NCC1[CH]CC1 + [H] | 420.1 |
| C-H | COC(C)=NCC1C[CH]C1 + [H] | 418.1 |

**COC(C)=NCC1CO1**

| bond | radicals formed | enthalpy of homolysis (kJ/mol) |
| --- | --- | --- |
| C-O | [CH3] + CC([O])=NCC1CO1 | 310.0 |
| C-O | C[O] + C[C]=NCC1CO1 | 408.0 |
| C-C | CO[C]=NCC1CO1 + [CH3] | 403.2 |
| C-N | COC(C)=[N] + [CH2]C1CO1 | 328.9 |
| C-C | [CH2]N=C(C)OC + [CH]1CO1 | 360.1 |
| C-H | [CH2]OC(C)=NCC1CO1 + [H] | 413.6 |
| C-H | [CH2]C(=NCC1CO1)OC + [H] | 402.9 |
| C-H | COC(C)=N[CH]C1CO1 + [H] | 361.9 |
| C-H | COC(C)=NC[C]1CO1 + [H] | 430.6 |
| C-H | COC(C)=NCC1[CH]O1 + [H] | 435.1 |

**COC(C)=NCCC#N**

| bond | radicals formed | enthalpy of homolysis (kJ/mol) |
| --- | --- | --- |
| C-O | [CH3] + CC([O])=NCCC#N | 309.5 |
| C-O | C[O] + C[C]=NCCC#N | 407.4 |
| C-C | CO[C]=NCCC#N + [CH3] | 402.9 |
| C-N | COC(C)=[N] + [CH2]CC#N | 344.6 |
| C-C | [CH2]N=C(C)OC + [CH2]C#N | 308.0 |
| C-C | [CH2]CN=C(C)OC + [C]#N | 513.7 |
| C-H | [CH2]OC(C)=NCCC#N + [H] | 416.9 |
| C-H | [CH2]C(=NCCC#N)OC + [H] | 402.4 |
| C-H | COC(C)=N[CH]CC#N + [H] | 373.2 |
| C-H | COC(C)=NC[CH]C#N + [H] | 394.5 |

**COC(C)=NCCC(=O)O**

| bond | radicals formed | enthalpy of homolysis (kJ/mol) |
| --- | --- | --- |
| C-O | [CH3] + CC([O])=NCCC(=O)O | 305.1 |
| C-O | C[O] + C[C]=NCCC(=O)O | 409.0 |
| C-C | CO[C]=NCCC(=O)O + [CH3] | 403.8 |
| C-N | COC(C)=[N] + [CH2]CC(=O)O | 341.5 |
| C-C | [CH2]N=C(C)OC + [CH2]C(=O)O | 321.6 |
| C-C | [CH2]CN=C(C)OC + O=[C]O | 398.4 |
| C-O | COC(C)=NCC[C]=O + [OH] | 459.9 |
| C-H | [CH2]OC(C)=NCCC(=O)O + [H] | 420.2 |
| C-H | [CH2]C(=NCCC(=O)O)OC + [H] | 403.8 |
| C-H | COC(C)=N[CH]CC(=O)O + [H] | 371.6 |
| C-H | COC(C)=NC[CH]C(=O)O + [H] | 400.3 |
| O-H | COC(C)=NCCC([O])=O + [H] | 458.9 |

**COC(C)=NCCF**

| bond | radicals formed | enthalpy of homolysis (kJ/mol) |
| --- | --- | --- |
| C-O | [CH3] + CC([O])=NCCF | 306.4 |
| C-O | C[O] + C[C]=NCCF | 405.5 |
| C-C | CO[C]=NCCF + [CH3] | 400.8 |
| C-N | COC(C)=[N] + [CH2]CF | 340.4 |
| C-C | [CH2]N=C(C)OC + [CH2]F | 341.7 |
| C-F | [CH2]CN=C(C)OC + [F] | 477.6 |
| C-H | [CH2]OC(C)=NCCF + [H] | 419.7 |
| C-H | [CH2]C(=NCCF)OC + [H] | 402.4 |
| C-H | COC(C)=N[CH]CF + [H] | 371.3 |
| C-H | COC(C)=NC[CH]F + [H] | 421.4 |

**COC(C)=NCCN**

| bond | radicals formed | enthalpy of homolysis (kJ/mol) |
| --- | --- | --- |
| C-O | [CH3] + CC([O])=NCCN | 304.2 |
| C-O | C[O] + C[C]=NCCN | 403.9 |
| C-C | CO[C]=NCCN + [CH3] | 397.3 |
| C-N | COC(C)=[N] + [CH2]CN | 341.6 |
| C-C | [CH2]N=C(C)OC + [CH2]N | 304.7 |
| C-N | [CH2]CN=C(C)OC + [NH2] | 366.5 |
| C-H | [CH2]OC(C)=NCCN + [H] | 414.9 |
| C-H | [CH2]C(=NCCN)OC + [H] | 400.4 |
| C-H | COC(C)=N[CH]CN + [H] | 371.7 |
| C-H | COC(C)=NC[CH]N + [H] | 386.2 |
| N-H | COC(C)=NCC[NH] + [H] | 418.7 |

**COC(C)=NCCc1ccccc1**

| bond | radicals formed | enthalpy of homolysis (kJ/mol) |
| --- | --- | --- |
| C-O | [CH3] + CC([O])=NCCc1ccccc1 | 303.7 |
| C-O | C[O] + C[C]=NCCc1ccccc1 | 407.1 |
| C-C | CO[C]=NCCc1ccccc1 + [CH3] | 402.5 |
| C-N | COC(C)=[N] + [CH2]Cc1ccccc1 | 345.0 |
| C-C | [CH2]N=C(C)OC + [CH2]c1ccccc1 | 287.1 |
| C-C | [CH2]CN=C(C)OC + [c]1ccccc1 | 440.6 |
| C-H | [CH2]OC(C)=NCCc1ccccc1 + [H] | 413.1 |
| C-H | [CH2]C(=NCCc1ccccc1)OC + [H] | 402.4 |
| C-H | COC(C)=N[CH]Cc1ccccc1 + [H] | 375.3 |
| C-H | COC(C)=NC[CH]c1ccccc1 + [H] | 378.6 |
| C-H | COC(C)=NCCc1[c]cccc1 + [H] | 470.4 |
| C-H | COC(C)=NCCc1c[c]ccc1 + [H] | 470.5 |
| C-H | COC(C)=NCCc1cc[c]cc1 + [H] | 472.1 |